Bond dissociation enthalpy by substituent, computed (isolated molecules, 298.15 K, ±0.02 eV)

substituent	molecule	product	bond dissociation enthalpy (eV)
cyclopropyl	CS(=O)(=O)Oc1ccc(C2CC2)o1	CS(=O)(=O)Oc1c[c]c(C2CC2)o1 + [H]	5.204
hydroxymethyl	CS(=O)(=O)Oc1ccc(CO)o1	CS(=O)(=O)Oc1c[c]c(CO)o1 + [H]	5.205
aminomethyl	CS(=O)(=O)Oc1ccc(CN)o1	CS(=O)(=O)Oc1c[c]c(CN)o1 + [H]	5.206
H	2-methylsulfonyloxyfuran, CS(=O)(=O)Oc1ccco1	CS(=O)(=O)Oc1c[c]co1 + [H]	5.211
vinyl	C=Cc1ccc(OS(C)(=O)=O)o1	C=Cc1[c]cc(OS(C)(=O)=O)o1 + [H]	5.214
mercapto	CS(=O)(=O)Oc1ccc(S)o1	CS(=O)(=O)Oc1c[c]c(S)o1 + [H]	5.227
dimethylamino	CN(C)c1ccc(OS(C)(=O)=O)o1	CN(C)c1[c]cc(OS(C)(=O)=O)o1 + [H]	5.229
methoxycarbonyl	COC(=O)c1ccc(OS(C)(=O)=O)o1	COC(=O)c1[c]cc(OS(C)(=O)=O)o1 + [H]	5.243

substituent	molecule	product	bond dissociation enthalpy (eV)
carbamoyl	CC(=O)Nc1ccc(C(N)=O)cc1	CC(=O)Nc1c[c]c(C(N)=O)cc1 + [H]	4.797
dimethylamino	CC(=O)Nc1ccc(N(C)C)cc1	CC(=O)Nc1c[c]c(N(C)C)cc1 + [H]	4.819
silyl	CC(=O)Nc1ccc([SiH3])cc1	CC(=O)Nc1c[c]c([SiH3])cc1 + [H]	4.820
isopropyl	CC(=O)Nc1ccc(C(C)C)cc1	CC(=O)Nc1c[c]c(C(C)C)cc1 + [H]	4.860
vinyl	C=Cc1ccc(NC(C)=O)cc1	C=Cc1[c]cc(NC(C)=O)cc1 + [H]	4.870
phenyl	CC(=O)Nc1ccc(-c2ccccc2)cc1	CC(=O)Nc1c[c]c(-c2ccccc2)cc1 + [H]	4.874
ethyl	CCc1ccc(NC(C)=O)cc1	CCc1[c]cc(NC(C)=O)cc1 + [H]	4.875
methyl	CC(=O)Nc1ccc(C)cc1	CC(=O)Nc1c[c]c(C)cc1 + [H]	4.875
benzyl	CC(=O)Nc1ccc(Cc2ccccc2)cc1	CC(=O)Nc1c[c]c(Cc2ccccc2)cc1 + [H]	4.877
methoxy	COc1ccc(NC(C)=O)cc1	COc1[c]cc(NC(C)=O)cc1 + [H]	4.877
acetyl	CC(=O)Nc1ccc(C(C)=O)cc1	CC(=O)Nc1c[c]c(C(C)=O)cc1 + [H]	4.877
H	acetamidobenzene, CC(=O)Nc1ccccc1	CC(=O)Nc1c[c]ccc1 + [H]	4.881
mercapto	CC(=O)Nc1ccc(S)cc1	CC(=O)Nc1c[c]c(S)cc1 + [H]	4.885
hydroxymethyl	CC(=O)Nc1ccc(CO)cc1	CC(=O)Nc1c[c]c(CO)cc1 + [H]	4.886
formyl	CC(=O)Nc1ccc(C=O)cc1	CC(=O)Nc1c[c]c(C=O)cc1 + [H]	4.911
propynyl	CC#Cc1ccc(NC(C)=O)cc1	CC#Cc1[c]cc(NC(C)=O)cc1 + [H]	4.928
carboxy	CC(=O)Nc1ccc(C(=O)O)cc1	CC(=O)Nc1c[c]c(C(=O)O)cc1 + [H]	4.933
ethynyl	C#Cc1ccc(NC(C)=O)cc1	C#Cc1[c]cc(NC(C)=O)cc1 + [H]	4.937
trifluoromethyl	CC(=O)Nc1ccc(C(F)(F)F)cc1	CC(=O)Nc1c[c]c(C(F)(F)F)cc1 + [H]	4.945
cyano	CC(=O)Nc1ccc(C#N)cc1	CC(=O)Nc1c[c]c(C#N)cc1 + [H]	4.960

substituent,molecule,product,bond dissociation enthalpy (eV)
chloro,CP(C)(=O)CC(=O)OCCl,CP(C)(=O)C[C]=O + [O]CCl,4.240
nitro,CP(C)(=O)CC(=O)OC[N+](=O)[O-],CP(C)(=O)C[C]=O + [O]C[N+](=O)[O-],4.371
H,COC(=O)CP(C)(C)=O,C[O] + CP(C)(=O)C[C]=O,4.384
acetyl,CC(=O)COC(=O)CP(C)(C)=O,CC(=O)C[O] + CP(C)(=O)C[C]=O,4.436
benzyl,CP(C)(=O)CC(=O)OCCc1ccccc1,CP(C)(=O)C[C]=O + [O]CCc1ccccc1,4.455
carbamoyl,CP(C)(=O)CC(=O)OCC(N)=O,CP(C)(=O)C[C]=O + NC(=O)C[O],4.516
acetamido,CC(=O)NCOC(=O)CP(C)(C)=O,CC(=O)NC[O] + CP(C)(=O)C[C]=O,4.539